Bonds broken and formed, computed (isolated molecules, 298.15 K, bond dissociation enthalpies in kJ/mol, machine-learned potential, ±2 kJ/mol)

CC(=O)Nc1nc(O)co1 + O -> Oc1coc(O)n1 + CC(N)=O; broken C-N in CC(=O)Nc1nc(O)co1 494, O-H in O 496; formed C-O in Oc1coc(O)n1 510, N-H in CC(N)=O 467; ΔH 990 - 977 = 13 kJ/mol